Calculated bonds broken and formed (isolated molecules, 298.15 K, bond dissociation enthalpies in kcal/mol, ±0.6 kcal/mol)

c1ccc(CC2CCCC(C3CC3)C2)cc1 + [H][H] → C1CCC(C2CC2)CC1 + Cc1ccccc1: ΔH -6.8 kcal/mol
  broken: C-C in c1ccc(CC2CCCC(C3CC3)C2)cc1 77.5, H-H in [H][H] 104.1
  formed: C-H in C1CCC(C2CC2)CC1 98.9, C-H in Cc1ccccc1 89.5